**Proton affinities of COCC(=O)Nc1cccc(N)c1, computed (gas phase, 298.15 K, machine-learned potential, ±0.02 eV)**

ion formed: atom; proton affinity (eV)
COCC(=O)Nc1cccc([NH3+])c1: N; 9.351
COCC(=[OH+])Nc1cccc(N)c1: O; 9.348